Enthalpies of isomers (calculated, isolated molecules, 298.15 K)

C7H12N4O2 (±2 kJ/mol):

| isomer | ΔH relative to the lowest isomer listed (kJ/mol) |
| --- | --- |
| CN(C)[C@@H]1CO[C@@H](C(=O)N=[N+]=[N-])C1 | 314.6 |
| CC(C)CNC(=O)CC(=O)N=[N+]=[N-] | 160.3 |
| Cc1n[nH]c(CC(=O)NCCO)n1 | 36.3 |
| CC(=O)NC[C@@](N)(C#N)NC(C)=O | 0.0 |

C3H7NOS (±0.7 kJ/mol):

| isomer | ΔH relative to the lowest isomer listed (kJ/mol) |
| --- | --- |
| CS/C(C)=N\O | 12.5 |
| CS/C(C)=N/O | 0.0 |

C7H10O3 (±0.8 kJ/mol):

| isomer | ΔH relative to the lowest isomer listed (kJ/mol) |
| --- | --- |
| C=C(/C=C\CO)OC(C)=O | 2.0 |
| C=C(/C=C/CO)OC(C)=O | 0.0 |

C5H10N2O2 (±0.8 kJ/mol):

| isomer | ΔH relative to the lowest isomer listed (kJ/mol) |
| --- | --- |
| C/C(=N/O)N1CCCO1 | 9.2 |
| C/C(=N\O)N1CCCO1 | 0.0 |

C7H13NO2 (±0.8 kJ/mol):

| isomer | ΔH relative to the lowest isomer listed (kJ/mol) |
| --- | --- |
| C=C[C@@H](CO)O/C=C/CN | 10.1 |
| C=C[C@@H](CO)O/C=C\CN | 0.0 |

C7H9NO2S (±0.9 kJ/mol):

| isomer | ΔH relative to the lowest isomer listed (kJ/mol) |
| --- | --- |
| C[S@@](=O)/C=C\C(=O)CCC#N | 10.9 |
| C[S@@](=O)/C=C/C(=O)CCC#N | 0.0 |

C14H22N2O4 (±4 kJ/mol):

| isomer | ΔH relative to the lowest isomer listed (kJ/mol) |
| --- | --- |
| CCO[C@@H]1COC[C@H](N(O)[C@H](O)c2cccc(N)c2)C1 | 158.8 |
| CO[C@@]12CC[C@@H](NC(=O)[C@@H]3OC[C@@H]4NCC[C@@H]43)[C@@H]1CO2 | 60.7 |
| COC(=O)[C@@H]1[C@H]2CCC[C@@H](/C=N/O)C[C@@H]2C[C@H]1C(N)=O | 0.0 |

C15H18ClNO (±1.2 kJ/mol):

| isomer | ΔH relative to the lowest isomer listed (kJ/mol) |
| --- | --- |
| O=C(c1cccc(Cl)c1)[C@@H]1CC[C@@H]2CCN[C@@H]2C1 | 14.4 |
| O=C(c1cccc(Cl)c1)[C@@H]1CC[C@@H]2CCN[C@H]2C1 | 11.1 |
| O=C(c1cccc(Cl)c1)[C@@H]1CC[C@H]2CCN[C@@H]2C1 | 8.0 |
| O=C(c1cccc(Cl)c1)[C@@H]1CC[C@H]2CCN[C@H]2C1 | 0.0 |